# Heats of reaction, calculated (isolated molecules, 298.15 K, ±0.6 kcal/mol)

| reaction | reaction enthalpy (kcal/mol) |
| --- | --- |
| CCc1ccc2nc(C(N)Cl)[nH]c2c1 + Cl = CCc1ccc2nc(CN)[nH]c2c1 + ClCl | 31.9 |
| CCc1cc2[nH]c(CN)nc2cc1Cl + Cl = CCc1ccc2nc(CN)[nH]c2c1 + ClCl | 29.6 |
| CCc1cc2[nH]c(CN)nc2cc1[N+](=O)[O-] + O = CCc1ccc2nc(CN)[nH]c2c1 + O[N+](=O)[O-] | 29.1 |
| CCc1ccc2nc(CN)[nH]c2c1[N+](=O)[O-] + O = CCc1ccc2nc(CN)[nH]c2c1 + O[N+](=O)[O-] | 30.9 |
| O=C(C=CCF)COCCl + Cl = COCC(=O)C=CCF + ClCl | 32.4 |
| COCC(O)C=CCF = COCC(=O)C=CCF + [H][H] | 16.5 |
| COCC(=O)C(Br)C(Br)CF = COCC(=O)C=CCF + BrBr | 25.4 |
| COCC(=O)CC(O)CF = COCC(=O)C=CCF + O | 12.6 |
| Nc1ccnc(Cl)n1 + Cl = Nc1ccncn1 + ClCl | 30.5 |
| Nc1ccnc([N+](=O)[O-])n1 + O = Nc1ccncn1 + O[N+](=O)[O-] | 25.7 |
| Nc1cc([N+](=O)[O-])ncn1 + O = Nc1ccncn1 + O[N+](=O)[O-] | 27.8 |
| Nc1ncncc1Cl + Cl = Nc1ccncn1 + ClCl | 29.1 |